**Electron affinities of radicals, calculated (gas phase, 298.15 K, from a machine-learned potential, ±0.5 kcal/mol)**

radical: anion; electron affinity (kcal/mol)
O=C1C[C](CCO)C(=O)N1: O=C1C[C-](CCO)C(=O)N1; 54.8
O=C1[CH]C(CCO)C(=O)N1: O=C1[CH-]C(CCO)C(=O)N1; 56.6
O=C1CC(CCO)C(=O)[N]1: O=C1CC(CCO)C(=O)[N-]1; 101.7